Calculated geometry (isolated molecules, Å, at the energy minimum)

28
C9H15NO3
C 0.85 2.55 -1.56
H -2.77 -2.44 1.60
H 2.18 0.87 -1.31
H 2.42 0.02 3.11
C 1.17 1.19 -1.04
H 0.22 -2.80 -0.16
O 0.23 0.27 -1.49
O 3.05 0.12 0.62
C 1.60 0.41 2.52
H -0.30 3.81 -2.79
H 1.26 1.37 2.91
H 1.47 3.34 -1.17
H -2.49 -0.30 -0.72
O 1.10 1.25 0.39
H 1.44 -1.43 -1.60
N -1.25 -1.51 0.52
C 0.54 -1.03 -1.14
H -1.51 -3.52 1.01
C -2.01 -0.29 0.26
C -2.11 -2.65 0.76
H -1.36 0.58 0.32
C -0.11 2.80 -2.45
H -0.73 2.00 -2.84
H -2.73 -2.90 -0.11
C 2.03 0.56 1.09
H 0.76 -0.28 2.54
H -2.78 -0.21 1.03
C -0.16 -1.79 -0.28

Structure: C=C[C@H](O/C=C\N(C)C)OC(C)=O

34
C13H18N2O
H 2.85 -1.05 -0.10
H -0.93 2.90 0.39
C 2.63 -2.09 1.75
C 1.04 2.23 0.65
N 2.27 -3.15 3.91
C -3.16 0.12 -3.68
C 1.91 -2.20 2.95
C -1.35 -0.50 -2.26
C 0.56 -0.32 2.27
O -0.44 0.72 -0.40
C 0.06 3.12 0.75
H -0.26 -1.35 -0.69
C -0.66 -0.43 -1.11
H -2.27 2.51 -3.37
H -1.49 -1.50 -2.66
H 2.74 -3.96 3.54
H 0.23 4.09 1.20
H 2.03 2.46 1.02
H -3.08 -0.88 -4.10
H -4.00 0.14 -2.98
C 2.30 -1.11 0.83
H -0.25 0.37 2.47
H -0.90 2.16 -2.29
H 1.52 -3.41 4.53
C 0.87 -1.30 3.19
H -2.55 1.99 -1.69
C 0.90 0.86 0.07
H 1.58 0.77 -0.79
H -3.38 0.82 -4.49
H 0.32 -1.37 4.12
C 1.27 -0.21 1.07
C -1.91 1.86 -2.57
N -1.90 0.50 -3.06
H 3.44 -2.78 1.55

Structure: C=C[C@H](O/C=C\N(C)C)c1ccc(N)cc1

22
C7H11NO3
N 0.26 1.17 -3.02
H 2.92 -0.67 1.58
H -1.35 0.20 1.05
C -1.14 -1.85 0.48
O 1.00 0.11 1.65
H 1.04 1.71 -3.37
H -1.99 -1.69 2.40
H -1.99 1.91 -0.59
C -1.70 -2.34 1.59
O 1.43 -0.27 -0.52
H -0.85 -2.49 -0.34
H -1.87 -3.40 1.70
H -0.66 2.95 -2.35
C 0.65 -0.17 0.39
C 2.41 0.24 1.86
C -0.57 1.89 -2.17
C -0.86 -0.39 0.28
O -1.30 -0.03 -1.01
H 2.53 0.44 2.92
C -1.31 1.34 -1.20
H 2.80 1.07 1.27
H 0.57 0.30 -2.62

Structure: C=C[C@H](O/C=C\N)C(=O)OC